# Calculated bond strengths of NC=CCC(F)F (isolated molecules, 298.15 K, ±1.8 kJ/mol)

bond: radicals formed; bond dissociation enthalpy (kJ/mol)
C-N: amino radical, [NH2] + [CH]=CCC(F)F; 433
C-C: [CH]=CN + [CH2]C(F)F; 441
C-C: [CH2]C=CN + F[CH]F; 333
C-F: NC=CC[CH]F + fluorine atom, [F]; 511
N-H: [NH]C=CCC(F)F + hydrogen atom, [H]; 367
C-H: N[C]=CCC(F)F + hydrogen atom, [H]; 448
C-H: NC=[C]CC(F)F + hydrogen atom, [H]; 469
C-H: NC=C[CH]C(F)F + hydrogen atom, [H]; 358
C-H: NC=CC[C](F)F + hydrogen atom, [H]; 426